Vibrations, computed (isolated molecules, harmonic):

**CC(=O)CNc1cccc(Cc2ccccc2)c1, C16H17NO**

Frequencies (harmonic, cm-1): 10, 19, 37, 47, 58, 87, 97, 148, 182, 198, 239, 253, 294, 315, 347, 410, 438, 460, 470, 488, 537, 556, 562, 606, 628, 631, 644, 705, 712, 742, 779, 794, 832, 854, 860, 870, 881, 886, 925, 941, 971, 981, 988, 1004, 1007, 1018, 1019, 1050, 1090, 1097, 1106, 1165, 1171, 1183, 1198, 1200, 1201, 1220, 1231, 1252, 1288, 1303, 1336, 1354, 1363, 1372, 1378, 1405, 1468, 1475, 1480, 1486, 1489, 1495, 1514, 1532, 1552, 1632, 1641, 1653, 1659, 1781, 2957, 3023, 3034, 3046, 3078, 3117, 3166, 3169, 3171, 3172, 3181, 3183, 3184, 3194, 3198, 3206, 3578
Zero-point energy: 7.935 eV
Entropy at 298.15 K (vibrations below 60 cm^-1 counted as 60): 550.8 J/(mol K)
Rotational constants (GHz): 0.482, 0.273, 0.190

**CC(=O)CNc1cccc(F)c1, C9H10FNO**

Frequencies (harmonic, cm-1): 46, 56, 89, 98, 147, 221, 236, 244, 305, 398, 457, 473, 493, 521, 535, 597, 620, 627, 694, 764, 776, 840, 862, 870, 882, 972, 979, 1004, 1022, 1089, 1091, 1168, 1174, 1206, 1219, 1253, 1285, 1321, 1364, 1381, 1406, 1472, 1477, 1487, 1497, 1518, 1553, 1643, 1671, 1783, 2960, 3025, 3048, 3119, 3169, 3184, 3202, 3219, 3228, 3585
Zero-point energy: 4.750 eV
Entropy at 298.15 K (vibrations below 60 cm^-1 counted as 60): 444.3 J/(mol K)
Rotational constants (GHz): 2.163, 0.427, 0.360